# Conformers (computed, isolated molecules, atoms numbered as in the SMILES, hydrogens last, ±0.1 kcal/mol)

## C/C(=C/B(O)O)c1ccc(C(F)(F)F)cc1

conformer: shape | energy above the lowest (kcal/mol)
1: C2-C3-B4-O5 1°; C3-B4-O5-H21 -2°; C3-B4-O6-H22 -179°; C1-C2-C7-C8 -106°; C9-C10-C11-F12 147° | 0.00
2: C2-C3-B4-O5 -160°; C3-B4-O5-H21 3°; C3-B4-O6-H22 179°; C1-C2-C7-C8 58°; C9-C10-C11-F12 90° | 2.11
3: C2-C3-B4-O5 5°; C3-B4-O5-H21 178°; C3-B4-O6-H22 -179°; C1-C2-C7-C8 68°; C9-C10-C11-F12 166° | 4.48

## C/C(=C\B(O)O)c1ccc(C(F)(F)F)cc1

1: C2-C3-B4-O5 178°; C3-B4-O5-H21 0°; C3-B4-O6-H22 -180°; C1-C2-C7-C8 -34°; C9-C10-C11-F12 19° | 0.00
2: C2-C3-B4-O5 -169°; C3-B4-O5-H21 -179°; C3-B4-O6-H22 1°; C1-C2-C7-C8 43°; C9-C10-C11-F12 147° | 1.82
3: C2-C3-B4-O5 -8°; C3-B4-O5-H21 -1°; C3-B4-O6-H22 179°; C1-C2-C7-C8 138°; C9-C10-C11-F12 -155° | 1.85
4: C2-C3-B4-O5 1°; C3-B4-O5-H21 180°; C3-B4-O6-H22 180°; C1-C2-C7-C8 -31°; C9-C10-C11-F12 -158° | 2.62

## C/C(=C/B(O)O)c1ccc(Cl)cc1

1: C2-C3-B4-O5 176°; C3-B4-O5-H18 179°; C3-B4-O6-H19 2°; C1-C2-C7-C8 112° | 0.00
2: C2-C3-B4-O5 173°; C3-B4-O5-H18 -1°; C3-B4-O6-H19 2°; C1-C2-C7-C8 113° | 2.45
3: C2-C3-B4-O5 175°; C3-B4-O5-H18 178°; C3-B4-O6-H19 -178°; C1-C2-C7-C8 115° | 4.99

## C/C(=C\B(O)O)c1ccc(Cl)cc1

1: C2-C3-B4-O5 -177°; C3-B4-O5-H18 0°; C3-B4-O6-H19 -180°; C1-C2-C7-C8 -30° | 0.00
2: C2-C3-B4-O5 -1°; C3-B4-O5-H18 180°; C3-B4-O6-H19 179°; C1-C2-C7-C8 29° | 2.69
3: C2-C3-B4-O5 44°; C3-B4-O5-H18 4°; C3-B4-O6-H19 4°; C1-C2-C7-C8 152° | 2.94